**Bond lengths and angles (calculated, gas phase, atoms numbered as in the SMILES, hydrogens last)**

C#CCSSCC#CC

bond: length (Å)
- C1#C2: 1.205
- C2-C3: 1.453
- C3-S4: 1.834
- S4-S5: 2.025
- S5-C6: 1.828
- C6-C7: 1.454
- C7#C8: 1.206
- C8-C9: 1.459

angle: value (degrees)
- C1-C2-C3: 178.0
- C2-C3-S4: 108.2
- C3-S4-S5: 101.8
- S4-S5-C6: 103.1
- S5-C6-C7: 113.9
- C6-C7-C8: 178.6
- C7-C8-C9: 179.3

COCCC(=O)OCCN

bond: length (Å)
- C1-O2: 1.408
- O2-C3: 1.410
- C3-C4: 1.510
- C4-C5: 1.502
- C5=O6: 1.205
- C5-O7: 1.343
- O7-C8: 1.440
- C8-C9: 1.505
- C9-N10: 1.458

angle: value (degrees)
- C1-O2-C3: 111.3
- O2-C3-C4: 107.4
- C3-C4-C5: 111.9
- C4-C5-O6: 125.3
- C4-C5-O7: 111.2
- O6-C5-O7: 123.5
- C5-O7-C8: 115.2
- O7-C8-C9: 106.6
- C8-C9-N10: 109.9